## Acidities, calculated (isolated molecules, 298.15 K, ±0.02 eV)

### C=Cc1cc(CO)no1

ion formed	atom	deprotonation enthalpy (eV)
C=Cc1cc(C[O-])no1	O	15.848

### C=Cc1cc(S)on1

ion formed	atom	deprotonation enthalpy (eV)
C=Cc1cc([S-])on1	S	14.113